## Conformers of c1nc(/N=N/[C@H]2CCCCNCC2)nc2c1CCCC2 (computed, gas phase, atoms numbered as in the SMILES, hydrogens last, ±0.4 kJ/mol)

| conformer | shape | ΔE (kJ/mol) |
| --- | --- | --- |
| 1 | N2-C3-N4-N5 54°; N4-N5-C6-C7 110° | 0.0 |
| 2 | N2-C3-N4-N5 -119°; N4-N5-C6-C7 121° | 0.5 |
| 3 | N2-C3-N4-N5 -54°; N4-N5-C6-C7 129° | 3.3 |
| 4 | N2-C3-N4-N5 56°; N4-N5-C6-C7 128° | 4.6 |